## Computed geometry and vibrations (gas phase, Å, at the energy minimum)

### N=C(CCC(=O)O)C(F)F, C5H7F2NO2

17
C5H7F2NO2
C -0.79 1.28 -0.46
O 1.50 0.73 -0.95
H -1.41 1.75 -1.22
H -0.76 -0.70 -1.31
O 0.89 2.88 -0.89
H 0.29 -0.84 2.56
C -1.04 -0.22 -0.38
N -0.27 -0.29 1.91
C 0.65 1.56 -0.79
C -0.27 -0.83 0.76
F -0.36 -3.01 -0.09
H -2.10 -0.41 -0.22
F 1.05 -2.63 1.54
H -1.02 1.76 0.49
C 0.50 -2.09 0.43
H 1.29 -1.91 -0.30
H 1.83 2.97 -1.09

Vibrational wavenumbers, cm⁻¹: 34, 53, 67, 96, 187, 244, 280, 326, 382, 479, 513, 539, 557, 624, 655, 742, 794, 851, 933, 991, 1010, 1035, 1093, 1122, 1169, 1175, 1217, 1261, 1320, 1328, 1384, 1395, 1430, 1452, 1466, 1487, 1722, 1805, 3068, 3074, 3112, 3114, 3124, 3468, 3773
Zero-point energy: 335 kJ/mol
Entropy at 298.15 K (vibrations below 60 cm^-1 counted as 60): 419.0 J/(mol K)
Rotational constants (GHz): 2.562, 0.709, 0.695

### N=C(CCC(=O)O)OC(F)(F)F, C5H6F3NO3

18
C5H6F3NO3
F -0.34 2.37 -3.33
H 1.83 -0.72 -0.78
C 0.97 -1.17 1.14
H -2.00 -0.13 -0.97
F -1.85 2.04 -1.83
N -1.21 -0.46 -0.43
H 1.93 -1.52 1.52
C 0.28 -0.47 2.27
F -1.36 0.48 -3.23
H 1.65 0.68 0.27
O -0.21 -1.33 3.18
H -0.62 -0.80 3.87
C -0.85 1.48 -2.50
O 0.15 1.05 -1.69
C 1.18 -0.26 -0.04
H 0.39 -2.05 0.87
C -0.11 0.08 -0.72
O 0.18 0.73 2.40

Vibrational wavenumbers, cm⁻¹: 28, 38, 51, 85, 116, 159, 253, 279, 315, 398, 428, 484, 508, 525, 557, 618, 629, 657, 674, 719, 825, 851, 877, 908, 980, 1011, 1083, 1090, 1172, 1222, 1224, 1236, 1256, 1275, 1325, 1328, 1418, 1442, 1462, 1469, 1764, 1820, 3065, 3073, 3115, 3137, 3555, 3770
Zero-point energy: 325 kJ/mol
Entropy at 298.15 K (vibrations below 60 cm^-1 counted as 60): 449.8 J/(mol K)
Rotational constants (GHz): 2.313, 0.420, 0.414

### N=C(CCCO)C(F)(F)F, C5H8F3NO

18
C5H8F3NO
H -0.74 -0.75 2.63
H -0.71 -1.34 0.15
O 1.08 -0.06 2.09
C -1.02 0.63 1.00
C 0.52 -0.73 -2.33
F 1.66 -0.47 -2.97
H -2.08 0.67 1.22
H 2.07 0.90 -1.32
F 0.46 -2.05 -2.14
H -0.47 0.94 3.05
F -0.49 -0.38 -3.13
H 1.40 0.55 1.42
H -1.64 -0.27 -0.87
C 0.43 0.01 -1.00
C -0.79 -0.30 -0.19
C -0.31 0.19 2.27
N 1.33 0.83 -0.63
H -0.70 1.64 0.73

Vibrational wavenumbers, cm⁻¹: 35, 52, 106, 150, 182, 236, 291, 307, 374, 432, 477, 485, 518, 585, 607, 679, 780, 838, 904, 929, 971, 1000, 1055, 1117, 1137, 1199, 1205, 1233, 1257, 1269, 1302, 1346, 1386, 1397, 1446, 1465, 1468, 1486, 1530, 1724, 3011, 3040, 3049, 3064, 3082, 3098, 3485, 3745
Zero-point energy: 362 kJ/mol
Entropy at 298.15 K (vibrations below 60 cm^-1 counted as 60): 416.2 J/(mol K)
Rotational constants (GHz): 2.578, 0.725, 0.678

### N=C(CCCO)CC(=O)O, C6H11NO3

21
C6H11NO3
H 0.83 0.82 -2.26
N -1.69 1.00 -1.07
H 1.38 -0.13 -0.89
C -0.24 0.36 1.82
C 0.46 -0.96 1.58
H 0.06 -1.46 0.69
O 0.72 -2.09 -2.29
O 1.85 -0.70 1.41
H 0.13 0.78 2.76
H -2.29 1.52 -0.43
C -0.50 0.87 -0.62
H 2.29 -1.52 1.21
C 0.01 -1.13 -2.16
H -0.60 2.29 0.96
C 0.51 0.14 -1.47
O -1.23 -1.09 -2.65
C -0.04 1.39 0.71
H -1.67 -0.28 -2.31
H 0.30 -1.62 2.43
H -1.30 0.16 1.95
H 1.02 1.66 0.65

Vibrational wavenumbers, cm⁻¹: 22, 45, 84, 132, 169, 207, 283, 292, 324, 388, 408, 486, 540, 554, 626, 693, 781, 847, 867, 887, 908, 914, 970, 988, 1036, 1090, 1107, 1121, 1181, 1198, 1238, 1270, 1286, 1305, 1320, 1356, 1390, 1428, 1461, 1470, 1482, 1494, 1500, 1541, 1696, 1824, 3016, 3044, 3045, 3056, 3059, 3098, 3116, 3153, 3350, 3479, 3850
Zero-point energy: 463 kJ/mol
Entropy at 298.15 K (vibrations below 60 cm^-1 counted as 60): 424.4 J/(mol K)
Rotational constants (GHz): 1.763, 0.993, 0.733

### N=C(CCCl)OC(F)(F)F, C4H5ClF3NO

15
C4H5ClF3NO
H -0.44 1.76 1.64
H 0.06 1.26 -1.60
H 1.54 -0.72 -1.27
O -0.81 -0.75 -0.23
F -1.84 -2.63 -0.27
F -1.16 -1.92 1.64
F -2.84 -0.98 0.66
C 0.57 1.10 -0.64
C -0.41 0.46 0.30
H 0.85 2.08 -0.24
N -0.85 0.87 1.40
C 1.80 0.26 -0.89
Cl 2.71 0.01 0.62
H 2.47 0.76 -1.58
C -1.66 -1.55 0.47

Vibrational wavenumbers, cm⁻¹: 27, 40, 99, 122, 164, 221, 342, 380, 402, 448, 521, 582, 619, 651, 701, 726, 865, 877, 887, 957, 1012, 1059, 1089, 1180, 1237, 1240, 1267, 1282, 1323, 1369, 1394, 1471, 1494, 1753, 3053, 3103, 3124, 3169, 3534
Zero-point energy: 262 kJ/mol
Entropy at 298.15 K (vibrations below 60 cm^-1 counted as 60): 415.3 J/(mol K)
Rotational constants (GHz): 2.047, 0.626, 0.595

### N=C(CCF)[C@H]1CO1, C5H8FNO

16
C5H8FNO
N 1.48 -0.44 0.46
H -1.48 -1.46 -0.57
H 0.73 -0.50 -2.52
H 0.64 1.08 2.55
C -0.46 -1.19 -0.81
H -1.40 0.30 1.36
C -0.08 -1.15 -2.23
H 1.86 -1.23 -0.06
C -0.59 0.76 0.81
O 0.32 -2.23 -1.38
H -0.80 -1.41 -2.99
C 0.22 1.65 1.73
C 0.25 -0.31 0.17
F -0.63 2.61 2.26
H -1.05 1.37 0.03
H 1.01 2.16 1.20

Vibrational wavenumbers, cm⁻¹: 58, 84, 124, 148, 248, 296, 344, 415, 559, 662, 796, 820, 884, 924, 953, 1015, 1054, 1083, 1102, 1110, 1117, 1170, 1177, 1235, 1271, 1285, 1314, 1371, 1428, 1473, 1482, 1525, 1526, 1705, 3037, 3074, 3090, 3116, 3143, 3148, 3217, 3425
Zero-point energy: 341 kJ/mol
Entropy at 298.15 K (vibrations below 60 cm^-1 counted as 60): 378.6 J/(mol K)
Rotational constants (GHz): 6.138, 0.906, 0.839